Computed bonds broken and formed (isolated molecules, 298.15 K, bond dissociation enthalpies in kJ/mol, from a machine-learned potential, ±2 kJ/mol)

C=CCC#COC(C)=O + Br -> CC(=O)Br + C=CCC#CO; broken C-O in C=CCC#COC(C)=O 252, Br-H in Br 365; formed C-Br in CC(=O)Br 290, O-H in C=CCC#CO 299; ΔH 617 - 589 = 28 kJ/mol